Distorted molecules, calculated positions (Å) and forces (kcal/mol/Å, ±0.2). Atoms in the order of the SMILES, hydrogens last

**NC(=O)/C=C/c1cccc(CCO)c1**

Energy above the relaxed shape: 9.1 kcal/mol

atom x y z Fx Fy Fz
N1 -4.683 2.278 -1.398 -24.8 29.7 17.4
C2 -3.571 2.373 -0.619 23.7 -43.0 -32.2
O3 -3.372 3.173 0.253 -10.3 21.4 17.0
C4 -2.537 1.346 -1.012 19.4 19.7 35.7
C5 -1.391 1.278 -0.296 -2.6 1.7 -10.7
C6 -0.240 0.360 -0.526 -39.0 23.9 4.3
C7 -0.214 -0.463 -1.647 54.7 -36.3 12.4
C8 0.864 -1.357 -1.778 0.4 4.8 -13.3
C9 1.903 -1.358 -0.834 18.4 -22.3 -5.0
C10 1.890 -0.556 0.292 -42.9 31.9 -4.9
C11 2.933 -0.610 1.348 16.8 27.3 18.9
C12 2.509 -1.548 2.500 28.3 33.2 -6.4
O13 2.413 -2.838 2.040 -9.1 -30.2 -3.7
C14 0.754 0.336 0.430 41.3 -29.2 3.3
H15 -4.841 1.532 -2.046 2.2 -0.5 2.3
H16 -5.462 2.887 -1.128 11.8 -13.3 -9.5
H17 -2.727 0.710 -1.830 -5.6 -16.2 -19.6
H18 -1.294 2.009 0.509 -0.4 -5.8 -2.1
H19 -0.937 -0.495 -2.403 -26.1 7.5 -16.7
H20 0.970 -2.024 -2.665 -6.9 15.0 19.1
H21 2.776 -2.033 -0.968 -17.5 11.1 -0.1
H22 3.912 -0.937 0.957 -11.2 -1.5 0.9
H23 3.104 0.438 1.741 -5.5 -24.6 -5.5
H24 3.278 -1.535 3.266 3.2 -0.8 1.9
H25 1.612 -1.171 2.953 -16.8 1.9 4.6
H26 1.680 -2.860 1.424 -1.5 -4.5 -3.6
H27 0.684 0.974 1.308 -0.1 -1.0 -4.5

**O=CN(CS)C[N+](=O)[O-]**

Energy above the relaxed shape: 50.0 kcal/mol

atom x y z Fx Fy Fz
O1 -1.640 -1.778 -0.878 2.3 4.3 1.0
C2 -1.370 -0.602 -0.909 1.6 -17.7 4.4
N3 -0.250 -0.052 -0.336 -16.0 89.6 -9.3
C4 -0.045 1.376 -0.320 -20.3 20.3 -16.7
S5 1.484 1.921 -1.128 -0.2 0.2 -1.4
C6 0.657 -0.587 0.477 -34.8 -243.7 -21.8
N7 0.316 -0.915 1.871 15.0 50.5 18.9
O8 1.014 -1.661 2.532 -6.5 -3.6 -13.1
O9 -0.566 -0.189 2.292 -24.3 -4.6 19.7
H10 -1.991 0.148 -1.417 3.0 0.6 0.2
H11 0.022 1.739 0.705 -1.0 -0.4 -0.1
H12 -0.905 1.848 -0.790 0.4 5.1 -0.5
H13 1.132 1.548 -2.364 -0.1 0.4 0.1
H14 0.519 -1.925 0.054 14.0 72.8 23.8
H15 1.656 -0.561 0.309 66.7 26.1 -5.2

**O=C(O)C/C=C\C=C\CO**

Energy above the relaxed shape: 3.8 kcal/mol

atom x y z Fx Fy Fz
O1 -0.203 0.073 -2.740 -0.5 -0.3 0.3
C2 -1.329 0.187 -2.332 0.2 1.3 -0.4
O3 -2.200 1.087 -2.832 0.6 -0.5 -0.2
C4 -1.931 -0.598 -1.197 -2.4 0.5 -0.2
C5 -1.995 0.252 0.046 -50.5 29.6 9.1
C6 -0.984 0.402 0.915 -1.9 1.5 0.8
C7 0.330 -0.208 0.798 0.0 -0.5 -0.3
C8 1.294 -0.048 1.716 -0.9 0.0 -0.5
C9 2.654 -0.650 1.592 0.2 -0.1 0.6
O10 3.673 0.342 1.577 0.0 0.2 -0.2
H11 -1.723 1.576 -3.515 -0.1 -0.1 0.2
H12 -2.934 -0.910 -1.481 0.2 -0.2 0.0
H13 -1.316 -1.481 -1.047 0.2 0.2 0.5
H14 -3.007 0.846 0.234 54.3 -31.8 -10.0
H15 -1.141 1.039 1.777 0.1 0.1 0.5
H16 0.541 -0.803 -0.084 0.2 0.0 0.0
H17 1.111 0.569 2.589 0.2 0.1 0.2
H18 2.703 -1.279 0.699 0.0 -0.2 -0.2
H19 2.877 -1.274 2.457 0.0 0.1 -0.2
H20 3.488 0.933 0.844 0.1 0.0 0.1

**O=P(O)(O)OC[C@H](O)CCO**

Energy above the relaxed shape: 8.8 kcal/mol

atom x y z Fx Fy Fz
O1 -2.393 1.418 -0.101 -49.9 -37.8 26.9
P2 -1.345 2.134 -0.724 57.8 26.0 -51.2
O3 -1.565 3.665 -0.759 23.4 55.3 -44.6
O4 -0.979 1.807 -2.261 -18.7 22.8 28.0
O5 0.051 2.038 0.032 4.0 -25.6 10.0
C6 0.305 0.779 0.707 16.6 23.5 28.5
C7 1.023 -0.185 -0.180 15.1 1.7 -35.5
O8 0.216 -0.464 -1.346 -2.2 -8.2 10.4
C9 1.452 -1.476 0.507 17.0 15.7 0.7
C10 0.349 -2.214 1.204 -13.5 37.3 -9.3
O11 -0.706 -2.443 0.241 14.8 -2.7 16.6
H12 -1.007 4.160 -1.458 -31.9 -32.0 41.2
H13 -0.540 0.961 -2.207 12.6 -24.1 -6.8
H14 -0.620 0.389 1.109 -8.2 -3.4 -4.6
H15 0.941 1.015 1.591 -6.4 0.1 -14.9
H16 1.931 0.319 -0.607 -16.8 -8.6 12.0
H17 -0.397 -1.166 -1.055 3.1 7.4 -5.8
H18 2.238 -1.186 1.228 -7.8 -8.0 -1.8
H19 1.929 -2.115 -0.227 1.0 -1.5 -5.1
H20 0.731 -3.089 1.641 6.1 -35.3 7.0
H21 0.017 -1.583 2.031 -10.4 -1.4 -1.0
H22 -1.489 -2.693 0.727 -5.6 -1.3 -0.7